Electron affinities of radicals (computed, isolated molecules, 298.15 K, ±0.03 eV):

| radical | anion | electron affinity (eV) |
| --- | --- | --- |
| O=C1OCC[C]1C1CC1 | O=C1OCC[C-]1C1CC1 | 1.541 |
| N[C](Cl)C(=O)NCc1ccc(C(F)(F)F)cc1 | N[C-](Cl)C(=O)NCc1ccc(C(F)(F)F)cc1 | 1.595 |
| N[C](CO)C(=O)NCc1ccc([N+](=O)[O-])cc1 | N[C-](CO)C(=O)NCc1ccc([N+](=O)[O-])cc1 | 1.751 |
| [CH2]C(=O)C=CN(C(=O)n1ncnn1)c1sncc1F | [CH2-]C(=O)C=CN(C(=O)n1ncnn1)c1sncc1F | 2.627 |
| O=S(=O)(NCCO)c1cccc([S])c1 | O=S(=O)(NCCO)c1cccc([S-])c1 | 3.011 |
| O=S(=O)([N]CCO)c1cccc(S)c1 | O=S(=O)([N-]CCO)c1cccc(S)c1 | 3.503 |
| NC(Cl)C(=O)[N]Cc1ccc(C(F)(F)F)cc1 | NC(Cl)C(=O)[N-]Cc1ccc(C(F)(F)F)cc1 | 3.597 |
| NC(CO)C(=O)[N]Cc1ccc([N+](=O)[O-])cc1 | NC(CO)C(=O)[N-]Cc1ccc([N+](=O)[O-])cc1 | 3.671 |
| N#CC(N)(Cc1ccc(Cl)cc1)C([O])=O | N#CC(N)(Cc1ccc(Cl)cc1)C(=O)[O-] | 4.466 |